**Calculated bond lengths and angles (gas phase, atoms numbered as in the SMILES, hydrogens last)**

NC(=O)c1nnoc1S(=O)(=O)NC1(/C=N\O)CC1:

bond: length (Å)
N1-C2: 1.349
C2=O3: 1.219
C2-C4: 1.477
C4:N5: 1.376
N5:N6: 1.253
N6:O7: 1.435
O7:C8: 1.324
C8-S9: 1.786
S9=O10: 1.419
S9=O11: 1.416
S9-N12: 1.613
N12-C13: 1.445
C13-C14: 1.491
C14=N15: 1.278
N15-O16: 1.400
C13-C17: 1.497
C17-C18: 1.500
C8:C4: 1.362
C18-C13: 1.505

angle: value (degrees)
N1-C2-O3: 124.0
N1-C2-C4: 114.2
O3-C2-C4: 121.8
C2-C4-N5: 123.3
C2-C4-C8: 130.5
N5-C4-C8: 106.2
C4-N5-N6: 110.9
N5-N6-O7: 107.8
N6-O7-C8: 106.2
O7-C8-S9: 119.3
O7-C8-C4: 108.8
S9-C8-C4: 131.9
C8-S9-O10: 106.2
C8-S9-O11: 104.7

NC(=O)c1noc(OC[N+](=O)[O-])n1:

bond: length (Å)
N1-C2: 1.351
C2=O3: 1.210
C2-C4: 1.501
C4:N5: 1.304
N5:O6: 1.405
O6:C7: 1.326
C7-O8: 1.324
O8-C9: 1.394
C9-N10: 1.510
N10=O11: 1.213
N10-O12: 1.217
C7:N13: 1.290
N13:C4: 1.372

angle: value (degrees)
N1-C2-O3: 125.3
N1-C2-C4: 113.7
O3-C2-C4: 121.0
C2-C4-N5: 121.6
C2-C4-N13: 123.0
N5-C4-N13: 115.3
C4-N5-O6: 103.5
N5-O6-C7: 104.6
O6-C7-O8: 115.1
O6-C7-N13: 116.3
O8-C7-N13: 128.7
C7-O8-C9: 114.3
O8-C9-N10: 110.7
C9-N10-O11: 118.7

NC(=O)c1nscc1C(=O)[C@H]1CC[C@H]2CCCC[C@H]2CC1:

bond: length (Å)
N1-C2: 1.349
C2=O3: 1.218
C2-C4: 1.496
C4:N5: 1.323
N5:S6: 1.636
S6:C7: 1.695
C7:C8: 1.372
C8-C9: 1.501
C9=O10: 1.213
C9-C11: 1.515
C11-C12: 1.543
C12-C13: 1.529
C13-C14: 1.532
C14-C15: 1.533
C15-C16: 1.525
C16-C17: 1.524
C17-C18: 1.525
C18-C19: 1.531
C19-C20: 1.535
C20-C21: 1.529
C8:C4: 1.422
C21-C11: 1.532
C19-C14: 1.535

angle: value (degrees)
N1-C2-O3: 124.6
N1-C2-C4: 114.5
O3-C2-C4: 120.9
C2-C4-N5: 119.3
C2-C4-C8: 124.2
N5-C4-C8: 116.4
C4-N5-S6: 109.4
N5-S6-C7: 95.4
S6-C7-C8: 109.6
C7-C8-C9: 122.3
C7-C8-C4: 109.2
C9-C8-C4: 128.5
C8-C9-O10: 119.1
C8-C9-C11: 117.5

NC(=O)c1occ([N+](=O)[O-])c1CO[C@@H]1CCCSC1:

bond: length (Å)
N1-C2: 1.352
C2=O3: 1.218
C2-C4: 1.479
C4:O5: 1.374
O5:C6: 1.343
C6:C7: 1.357
C7-N8: 1.439
N8=O9: 1.220
N8-O10: 1.225
C7:C11: 1.432
C11-C12: 1.502
C12-O13: 1.416
O13-C14: 1.427
C14-C15: 1.521
C15-C16: 1.526
C16-C17: 1.521
C17-S18: 1.807
S18-C19: 1.804
C11:C4: 1.363
C19-C14: 1.516

angle: value (degrees)
N1-C2-O3: 123.8
N1-C2-C4: 114.8
O3-C2-C4: 121.4
C2-C4-O5: 117.0
C2-C4-C11: 131.8
O5-C4-C11: 111.2
C4-O5-C6: 107.3
O5-C6-C7: 109.2
C6-C7-N8: 123.0
C6-C7-C11: 108.6
N8-C7-C11: 128.4
C7-N8-O9: 117.7
C7-N8-O10: 116.8
O9-N8-O10: 125.5